**Computed heats of reaction (isolated molecules, 298.15 K, ±0.6 kcal/mol)**

reaction	reaction enthalpy (kcal/mol)
Fc1cncc(F)c1 + chlorine, ClCl -> Fc1cncc(F)c1Cl + hydrogen chloride, Cl	-24.1
Fc1cncc(F)c1 + chlorine, ClCl -> Fc1cnc(Cl)c(F)c1 + hydrogen chloride, Cl	-27.8
Fc1cncc(F)c1 + nitric acid, O[N+](=O)[O-] -> O=[N+]([O-])c1ncc(F)cc1F + water, O	-21.8
Fc1cncc(F)c1 + nitric acid, O[N+](=O)[O-] -> O=[N+]([O-])c1c(F)cncc1F + water, O	-16.1